Reaction energies, calculated (isolated molecules, 298.15 K, machine-learned potential, ±0.8 kcal/mol)

reaction	reaction enthalpy (kcal/mol)
CS(=O)(=O)c1cnc(C#N)nc1 + O[N+](=O)[O-] → CS(=O)(=O)c1cnc(C#N)nc1[N+](=O)[O-] + O	-19.8
CS(=O)(=O)c1cnc(C=O)nc1 + [H][H] → CS(=O)(=O)c1cnc(CO)nc1	-23.7
CS(=O)(=O)c1cnc(CN)nc1 + ClCl → CS(=O)(=O)c1cnc(CN)nc1Cl + Cl	-28.2
CS(=O)(=O)c1cnc(CO)nc1 + ClCl → O=S(=O)(CCl)c1cnc(CO)nc1 + Cl	-22.9